Calculated geometry (isolated molecules, Å, at the energy minimum)

C/N=C(\Cc1ccc(F)cc1)C1CC1, C12H14FN:

28
C/N=C(\Cc1ccc(F)cc1)C1CC1
H -1.167 1.058 2.782
H 0.894 1.130 1.607
C 0.685 1.468 -1.063
H 1.935 -2.180 0.291
H 1.421 3.301 -2.089
N 2.113 -0.430 -0.914
C 2.687 -1.566 -0.209
C -2.866 -0.090 2.173
H -0.056 2.036 -0.519
C -2.496 -1.614 0.330
H -0.396 1.797 -2.976
C 0.783 0.169 1.101
C 1.562 2.233 -2.028
H -0.518 -1.625 -0.486
C -0.671 -0.245 1.152
C -3.319 -1.048 1.287
C -1.170 -1.203 0.269
H 3.413 -1.240 0.538
F -4.604 -1.436 1.349
H 3.209 -2.191 -0.929
C 0.487 1.343 -2.553
H -2.893 -2.353 -0.350
H 1.393 -0.551 1.645
H -3.544 0.333 2.899
H 2.577 1.875 -2.109
C 1.275 0.323 -0.320
H 0.798 0.400 -2.977
C -1.535 0.306 2.096

Rotational constants (GHz): 1.259, 0.361, 0.336

C/N=C(/Cc1ccc(F)cc1)OC(C)=O, C11H12FNO2:

27
C/N=C(/Cc1ccc(F)cc1)OC(C)=O
C -0.285 -0.240 2.979
H -0.869 1.830 -3.020
H 0.954 -2.671 0.242
C 2.313 1.207 -1.377
H -1.852 0.251 1.606
C -0.543 -1.236 0.786
H 2.762 2.122 -1.008
H -1.813 2.706 -1.806
H 2.201 -2.471 2.391
C 0.605 -1.991 1.008
H -0.912 -2.164 -1.104
C 0.858 1.189 -1.026
C -1.818 1.852 -2.481
C -0.975 -0.358 1.780
H -0.606 0.438 3.755
H -2.631 1.979 -3.191
C 0.849 -1.012 3.165
H 2.792 0.347 -0.912
C -1.120 -0.072 -1.329
C 1.312 -1.888 2.203
C -1.291 -1.321 -0.522
O 0.294 1.951 -0.293
H -2.357 -1.464 -0.362
N -2.071 0.653 -1.705
F 1.523 -0.904 4.323
H 2.443 1.121 -2.453
O 0.235 0.147 -1.649

Rotational constants (GHz): 1.077, 0.379, 0.345

C/N=C(\Cc1ccc(F)cc1)OC(C)=O, C11H12FNO2:

27
C/N=C(\Cc1ccc(F)cc1)OC(C)=O
H -1.606 -2.137 2.829
H -0.182 -1.555 -1.869
H -1.413 0.765 -1.715
C -0.500 -1.675 -0.841
C -0.911 -0.559 -0.112
O 1.483 0.858 -0.161
C -0.904 0.805 -0.751
C 0.478 1.368 -0.985
C -1.310 -0.731 1.211
C 1.357 1.131 1.161
H -0.957 3.203 -2.275
C 2.378 0.380 1.955
C -0.481 -2.940 -0.268
C -1.299 -1.990 1.805
O 0.517 1.869 1.601
H -1.618 0.129 1.790
H 2.092 -0.672 1.971
F -0.868 -4.289 1.614
H 3.354 0.456 1.483
H 2.406 0.766 2.967
N 0.853 2.187 -1.861
H -0.568 1.895 -3.400
H 0.339 3.406 -3.458
C -0.141 2.696 -2.793
H -0.165 -3.811 -0.820
H -1.449 1.514 -0.128
C -0.883 -3.070 1.051

Rotational constants (GHz): 1.005, 0.389, 0.327

C/N=C(/Cc1ccc(F)cc1)SC, C10H12FNS:

25
C/N=C(/Cc1ccc(F)cc1)SC
S 1.947 1.200 0.895
F -4.701 0.042 0.010
H -3.052 -1.152 1.595
C 1.162 2.328 -0.272
H 3.293 -2.265 2.287
H 1.104 0.130 -1.795
H -1.075 0.682 -2.545
C -2.864 0.423 -1.400
H 1.319 3.320 0.145
H 1.635 2.281 -1.249
C -1.243 -0.897 0.440
C 2.939 -1.292 1.962
H 0.982 -1.577 -1.377
H 0.096 2.139 -0.353
H 2.351 -0.844 2.769
C -2.602 -0.759 0.696
H -0.614 -1.414 1.152
C -0.676 -0.382 -0.726
C -3.387 -0.099 -0.233
H 3.800 -0.643 1.779
N 2.138 -1.454 0.761
C -1.501 0.276 -1.637
C 0.797 -0.566 -1.014
H -3.511 0.932 -2.099
C 1.661 -0.411 0.209

Rotational constants (GHz): 1.354, 0.375, 0.342

C/N=C(\Cc1ccc(N)cc1)C(=O)O, C10H12N2O2:

26
C/N=C(\Cc1ccc(N)cc1)C(=O)O
H 2.084 -0.989 0.022
H -1.358 0.827 3.050
O -2.831 0.808 -2.860
H 2.025 0.959 4.252
C -2.452 -0.130 -1.998
H -1.999 1.145 -3.246
C 1.707 0.034 1.859
H -1.240 -2.081 -0.785
C 0.748 0.553 2.728
H 0.406 -1.897 -1.401
C -0.949 -0.338 -1.940
C -0.601 0.431 2.385
C -0.977 -0.193 1.205
N 1.129 1.234 3.886
H 1.527 0.774 -3.660
O -3.222 -0.755 -1.318
H 2.757 0.116 2.109
C 1.322 -0.586 0.677
C 1.166 0.382 -2.714
C -0.440 -1.366 -0.966
H 1.543 1.016 -1.911
N -0.283 0.430 -2.706
H 1.563 -0.623 -2.567
C -0.021 -0.711 0.331
H 0.428 1.245 4.608
H -2.028 -0.286 0.960

Rotational constants (GHz): 1.259, 0.401, 0.343

C/N=C(/Cc1ccc(N)cc1)C(F)(F)F, C10H11F3N2:

26
C/N=C(/Cc1ccc(N)cc1)C(F)(F)F
F -2.615 0.328 0.553
H -2.226 -3.732 -1.969
C 2.282 1.007 -0.205
F -3.588 -1.189 -0.614
C -1.289 -1.521 -0.129
C -2.427 -0.545 -0.439
C 0.264 1.114 1.687
H 2.642 4.120 0.711
C 0.416 -0.042 0.929
C 2.127 2.164 0.562
C 1.435 -0.076 -0.023
H 0.976 3.092 2.118
H 3.447 3.294 -0.484
N -0.985 -2.502 -0.871
H 1.567 -0.964 -0.628
H 0.102 -2.137 1.303
C 1.107 2.205 1.512
H -2.369 -2.036 -2.466
F -2.190 0.162 -1.549
C -1.681 -2.800 -2.110
H -0.925 -2.981 -2.872
H -0.526 1.169 2.425
N 3.017 3.231 0.424
C -0.486 -1.241 1.114
H -1.147 -1.075 1.964
H 3.073 0.957 -0.942

Rotational constants (GHz): 1.200, 0.339, 0.313